## Conformers (calculated, isolated molecules, atoms numbered as in the SMILES, hydrogens last, ±0.004 eV)

### COC(=O)[C@]1(NN)CC[C@H](C#CC2CCCC2)O1

conformer: shape | energy above the lowest (eV)
1: C1-O2-C3-O4 1°; O2-C3-C5-N6 -52°; C3-C5-N6-N7 178°; C5-N6-N7-H23 159° | 0.000
2: C1-O2-C3-O4 -3°; O2-C3-C5-N6 157°; C3-C5-N6-N7 165°; C5-N6-N7-H23 158° | 0.049
3: C1-O2-C3-O4 -2°; O2-C3-C5-N6 168°; C3-C5-N6-N7 -63°; C5-N6-N7-H23 87° | 0.084
4: C1-O2-C3-O4 3°; O2-C3-C5-N6 -34°; C3-C5-N6-N7 -51°; C5-N6-N7-H23 -150° | 0.120
5: C1-O2-C3-O4 -3°; O2-C3-C5-N6 170°; C3-C5-N6-N7 71°; C5-N6-N7-H23 34° | 0.149

### COC(=O)[C@]1(NN)CC[C@@H](C#CC2CCCC2)O1

1: C1-O2-C3-O4 1°; O2-C3-C5-N6 -44°; C3-C5-N6-N7 175°; C5-N6-N7-H23 166° | 0.000
2: C1-O2-C3-O4 1°; O2-C3-C5-N6 -45°; C3-C5-N6-N7 78°; C5-N6-N7-H23 -83° | 0.025
3: C1-O2-C3-O4 1°; O2-C3-C5-N6 -39°; C3-C5-N6-N7 176°; C5-N6-N7-H23 -80° | 0.031
4: C1-O2-C3-O4 -2°; O2-C3-C5-N6 165°; C3-C5-N6-N7 -58°; C5-N6-N7-H23 -154° | 0.035
5: C1-O2-C3-O4 3°; O2-C3-C5-N6 45°; C3-C5-N6-N7 58°; C5-N6-N7-H23 -161° | 0.102